**Enthalpies of isomers, computed (gas phase, 298.15 K)**

**C7H14N2O3 (±2 kJ/mol)**

isomer: relative enthalpy (kJ/mol)
CCCNC(=O)[C@H](N)CC(=O)O: 0
CCCOC(=O)NCNC(C)=O: 2
CC(=O)NC[C@H](CN)CC(=O)O: 4
C[C@H](CC(N)=O)OC(=O)CCN: 15
CC(C)COC(=O)[C@H](N)C(N)=O: 27
CCCNC(=O)NCC(=O)OC: 39
CN(C)CC(=O)NCCC(=O)O: 57
CC(=O)NCC(=O)C[C@H](O)CN: 81
CN(C)CC(=O)N(C)CC(=O)O: 104
CC(=O)COC(=O)NCN(C)C: 118
N[C@H]1C[C@@H]([N+](=O)[O-])CC[C@@H]1CO: 342
CC(C)[C@H]1CN([N+](=O)[O-])CCO1: 447

**C7H12ClO2P (±0.9 kJ/mol)**

CP(C)[C@H](O)/C=C/C(=O)CCl: 0
CP(C)[C@H](O)/C=C\C(=O)CCl: 1

**C9H9BrFNO (±2 kJ/mol)**

NC(=O)[C@H](Br)Cc1ccc(F)cc1: 0
O=C(CBr)NCc1ccc(F)cc1: 30
N=C(CBr)OCc1ccc(F)cc1: 101
C=C(C)c1c(F)ncc(OC)c1Br: 175

**C16H26BrClNO2P (±1.3 kJ/mol)**

COC#C[C@H]1CC[C@@H]2CC[C@H](N(C)P(C)C)[C@@H](Cl)[C@]2(Br)OC1: 0
COC#C[C@H]1CC[C@@H]2CC[C@H](N(C)P(C)C)[C@H](Cl)[C@]2(Br)OC1: 5
COC#C[C@H]1CC[C@H]2CC[C@@H](N(C)P(C)C)[C@H](Cl)[C@@]2(Br)OC1: 17
COC#C[C@H]1CC[C@@H]2CC[C@H](N(C)P(C)C)[C@H](Cl)[C@@]2(Br)OC1: 48

**C7H11NO2 (±1.9 kJ/mol)**

NC(=O)[C@H]1CCC[C@@H]1C=O: 0
CC(=O)N1CC[C@H](C=O)C1: 43
CC(=O)N[C@H]1C[C@H]1C(C)=O: 71
C[C@](N)(O)Cc1ccco1: 76
C=CCN/C=C\CC(=O)O: 116
C/N=C(/C=O)CCC(C)=O: 125
C=CCN/C=C\C(=O)OC: 125
NCCC(=O)/C=C/CC=O: 142
CO[C@](O)(C#N)CC1CC1: 199
CC#CCOCNC(C)=O: 208
CC[C@H]1C[C@H]1/C=C/[N+](=O)[O-]: 427
C=CCC[C@H](N=O)[C@@H]1CO1: 451

**C12H15NO3 (±1.1 kJ/mol)**

COc1ccc(/C=C\OCNC(C)=O)cc1: 0
COc1ccc(/C=C/OCNC(C)=O)cc1: 2

**C12H11ClO2 (±1 kJ/mol)**

COC(=O)/C=C/C=C/c1ccc(Cl)cc1: 0
COC(=O)/C=C\C=C\c1ccc(Cl)cc1: 4
COC(=O)/C=C/C=C\c1ccc(Cl)cc1: 11
COC(=O)/C=C\C=C/c1ccc(Cl)cc1: 18

**C7H13NO (±0.8 kJ/mol)**

CCC/C=N/CC(C)=O: 0
CCC/C=N\CC(C)=O: 13